Enthalpies of isomers, computed (isolated molecules, 298.15 K)

**C16H13ClO (±0.8 kcal/mol)**

isomer: enthalpy above the lowest of these (kcal/mol)
COc1ccc(C2=C[C@H]2c2ccc(Cl)cc2)cc1: 41.2
COc1ccc(CC#Cc2ccc(Cl)cc2)cc1: 28.3
COc1ccc(C#CCc2ccc(Cl)cc2)cc1: 27.4
Clc1ccc([C@H]2C=C(Oc3ccccc3)C2)cc1: 21.1
Clc1ccc(/C=C/C=C/C=C/c2ccco2)cc1: 20.8
Clc1ccc(C2=C[C@H](Oc3ccccc3)C2)cc1: 19.4
Cc1cccc(C#Cc2ccccc2Cl)c1CO: 16.5
Clc1ccc([C@@H]2C=C[C@H](c3ccco3)C=C2)cc1: 16.2
C=C(/C=C/c1ccc(Cl)cc1)Oc1ccccc1: 9.1
O=C=C(Cc1ccccc1)Cc1ccc(Cl)cc1: 0.7
O=C[C@H](/C=C/c1ccccc1)c1ccc(Cl)cc1: 0.0

**C13H20F4N5OP (±0.3 kcal/mol)**

CP(C)[C@]1(/C=N/c2c[nH]nn2)CC[C@H](O[C@@H](F)C(F)(F)F)C[C@@H]1N: 1.9
CP(C)[C@]1(/C=N/c2c[nH]nn2)CC[C@H](O[C@H](F)C(F)(F)F)C[C@@H]1N: 1.7
CP(C)[C@]1(/C=N/c2c[nH]nn2)CC[C@@H](O[C@@H](F)C(F)(F)F)C[C@H]1N: 0.7
CP(C)[C@]1(/C=N/c2c[nH]nn2)CC[C@@H](O[C@@H](F)C(F)(F)F)C[C@@H]1N: 0.0

**C7H9F3N4OS (±0.3 kcal/mol)**

CC(C)O/N=C(/c1n[nH]c(S)n1)C(F)(F)F: 2.0
CC(C)O/N=C(\c1n[nH]c(S)n1)C(F)(F)F: 0.0

**C5H10N2OS2 (±0.2 kcal/mol)**

CSC[C@](N)(C#N)[S@](C)=O: 0.9
CSC[C@](N)(C#N)[S@@](C)=O: 0.0

**C9H7NO (±0.5 kcal/mol)**

N#C[C@@H]1[C@H]2[C@H](c3ccco3)[C@@H]12: 86.8
C#Cc1ccc(C(C)=O)cn1: 56.2
3-(2-furyl)pyridine (c1cncc(-c2ccco2)c1): 30.7
CC(=O)c1cccc(C#N)c1: 16.9
Oc1ccc2ccccc2n1: 0.0

**C6H5N3O3 (±0.5 kcal/mol)**

CC(=O)c1cnnc([N+](=O)[O-])c1: 116.4
Cc1ncnc(C(=O)OC=O)n1: 22.2
NC(=O)c1cnc(C(=O)O)nc1: 4.2
NC(=O)c1cnc(C(=O)O)cn1: 0.0